Computed electron affinities of radicals (gas phase, 298.15 K, ±1.9 kJ/mol)

radical,anion,electron affinity (kJ/mol)
[S]C1CCCC(S)O1,[S-]C1CCCC(S)O1,240